A distorted molecule, calculated positions (Å) and forces (meV/Å, ±9). Atoms in the order of the SMILES, hydrogens last

CSc1ncccc1C(C)(C)C

Energy above the relaxed shape: 524 meV

| atom | x (Å) | y (Å) | z (Å) | Fx (meV/Å) | Fy (meV/Å) | Fz (meV/Å) |
| --- | --- | --- | --- | --- | --- | --- |
| C1 | 0.044 | 1.918 | -3.210 | 2870 | 1790 | 532 |
| S2 | 0.670 | 0.671 | -2.102 | -81 | -45 | 305 |
| C3 | -0.438 | 0.889 | -0.728 | 100 | -468 | 351 |
| N4 | -1.366 | 1.806 | -0.883 | -118 | 378 | 94 |
| C5 | -2.232 | 2.050 | 0.123 | 585 | -537 | -678 |
| C6 | -2.252 | 1.326 | 1.281 | 1326 | -1490 | 756 |
| C7 | -1.273 | 0.262 | 1.478 | -779 | 3670 | -3917 |
| C8 | -0.326 | 0.085 | 0.446 | -285 | -1133 | 1114 |
| C9 | 0.707 | -1.048 | 0.633 | 343 | -127 | 473 |
| C10 | 0.538 | -1.761 | 2.004 | 912 | 1674 | -225 |
| C11 | 0.539 | -2.152 | -0.402 | -159 | -564 | -693 |
| C12 | 2.159 | -0.475 | 0.611 | -1861 | 1436 | -1060 |
| H13 | 0.700 | 1.846 | -4.092 | -206 | 61 | 311 |
| H14 | -0.918 | 1.717 | -3.484 | -2493 | -380 | -586 |
| H15 | 0.143 | 2.956 | -2.766 | -217 | -1317 | -519 |
| H16 | -2.914 | 2.833 | -0.115 | -524 | 399 | 256 |
| H17 | -2.952 | 1.563 | 2.058 | -261 | -9 | 196 |
| H18 | -1.267 | -0.267 | 2.351 | 28 | -1270 | 1882 |
| H19 | -0.410 | -2.210 | 2.103 | -1110 | -758 | -20 |
| H20 | 0.627 | -1.033 | 2.821 | 203 | -228 | -90 |
| H21 | 1.321 | -2.498 | 2.100 | 128 | -231 | 75 |
| H22 | 1.261 | -2.967 | -0.254 | -81 | 256 | 194 |
| H23 | -0.459 | -2.611 | -0.409 | 150 | 232 | 359 |
| H24 | 0.682 | -1.813 | -1.417 | 149 | 235 | -241 |
| H25 | 2.375 | 0.004 | -0.374 | -79 | -309 | 874 |
| H26 | 2.210 | 0.285 | 1.399 | 347 | -218 | -160 |
| H27 | 2.836 | -1.261 | 0.752 | 1112 | -1051 | 416 |